# Conformers, computed (isolated molecules, atoms numbered as in the SMILES, hydrogens last, ±0.4 kJ/mol)

## C[C@](Cc1ccnnc1)(C1CCC1)[N+](=O)[O-]

| conformer | shape | relative energy (kJ/mol) |
| --- | --- | --- |
| 1 | C1-C2-C3-C4 54°; C2-C3-C4-C5 86°; C1-C2-C10-C11 -177°; C1-C2-N14-O15 22° | 0.0 |
| 2 | C1-C2-C3-C4 54°; C2-C3-C4-C5 83°; C1-C2-C10-C11 -55°; C1-C2-N14-O15 12° | 2.1 |
| 3 | C1-C2-C3-C4 176°; C2-C3-C4-C5 -80°; C1-C2-C10-C11 -44°; C1-C2-N14-O15 120° | 3.3 |
| 4 | C1-C2-C3-C4 -58°; C2-C3-C4-C5 92°; C1-C2-C10-C11 -174°; C1-C2-N14-O15 26° | 4.3 |
| 5 | C1-C2-C3-C4 -59°; C2-C3-C4-C5 -89°; C1-C2-C10-C11 -65°; C1-C2-N14-O15 -157° | 4.5 |

## C=C[C@]1(NS(=O)(=O)[C@H]2N[C@H](F)N[C@@H](Br)[C@@]2(/C=C\O)OC)CCSS1

| conformer | shape | relative energy (kJ/mol) |
| --- | --- | --- |
| 1 | C1-C2-C3-N4 122°; C2-C3-N4-S5 -69°; C3-N4-S5-O6 -20°; N4-S5-C8-N9 58°; C13-C15-C16-C17 106°; S5 on C8 equatorial; F11 on C10 axial; Br14 on C13 equatorial; C16 on C15 equatorial; O19 on C15 axial; hydrogen bond O18-H···O19 1.84 Å | 0.0 |
| 2 | C1-C2-C3-N4 -128°; C2-C3-N4-S5 35°; C3-N4-S5-O6 -57°; N4-S5-C8-N9 71°; C13-C15-C16-C17 -41°; S5 on C8 equatorial; F11 on C10 axial; Br14 on C13 equatorial; C16 on C15 equatorial; O19 on C15 axial | 11.7 |
| 3 | C1-C2-C3-N4 121°; C2-C3-N4-S5 -70°; C3-N4-S5-O6 -148°; N4-S5-C8-N9 63°; C13-C15-C16-C17 76°; S5 on C8 axial; F11 on C10 equatorial; Br14 on C13 axial; C16 on C15 axial; O19 on C15 equatorial; hydrogen bond O18-H···O19 1.94 Å | 11.8 |
| 4 | C1-C2-C3-N4 137°; C2-C3-N4-S5 -62°; C3-N4-S5-O6 90°; N4-S5-C8-N9 -58°; C13-C15-C16-C17 -41°; S5 on C8 equatorial; F11 on C10 axial; Br14 on C13 equatorial; C16 on C15 equatorial; O19 on C15 axial; hydrogen bond N4-H···O19 1.89 Å | 24.3 |
| 5 | C1-C2-C3-N4 -7°; C2-C3-N4-S5 -69°; C3-N4-S5-O6 -30°; N4-S5-C8-N9 160°; C13-C15-C16-C17 172°; S5 on C8 axial; F11 on C10 equatorial; Br14 on C13 axial; C16 on C15 axial; O19 on C15 equatorial; hydrogen bond N4-H···O19 2.06 Å | 28.5 |